Geometry and vibrations, computed (gas phase, Å, at the energy minimum)

**O=CC#CCCO, C5H6O2**

Harmonic vibrations (cm^-1): 36, 64, 120, 172, 226, 358, 370, 390, 500, 604, 791, 865, 945, 998, 1068, 1100, 1157, 1210, 1250, 1360, 1395, 1418, 1426, 1465, 1517, 1724, 2280, 2993, 3032, 3053, 3102, 3120, 3815
Zero-point energy: 263 kJ/mol
Entropy at 298.15 K (vibrations below 60 cm^-1 counted as 60): 373.7 J/(mol K)
Rotational constants (GHz): 6.100, 1.174, 1.021

13
C5H6O2
O 0.3892 -1.5583 3.2363
C 1.1603 -1.5169 2.3047
C 0.8595 -0.8623 1.0519
C 0.6626 -0.3264 -0.0149
C 0.3204 0.3585 -1.2564
C -1.1443 0.7944 -1.2545
O -1.4271 1.6928 -0.2056
H 2.1529 -1.9842 2.3637
H 0.5130 -0.3014 -2.1037
H 0.9585 1.2360 -1.3644
H -1.7879 -0.0874 -1.2050
H -1.3612 1.3257 -2.1782
H -1.2959 1.2297 0.6261

**CC(=O)NC[C@H](C)[C@H](O)[P@](CN)c1sncc1Cl, C10H17ClN3O2PS**

Harmonic vibrations (cm^-1): 21, 25, 40, 47, 60, 68, 90, 95, 116, 140, 158, 166, 187, 220, 223, 252, 260, 271, 292, 323, 354, 379, 384, 415, 430, 458, 482, 510, 532, 543, 579, 623, 643, 658, 667, 711, 760, 791, 824, 831, 855, 872, 899, 904, 956, 962, 982, 1010, 1035, 1046, 1058, 1059, 1085, 1113, 1131, 1164, 1175, 1200, 1236, 1270, 1297, 1307, 1326, 1336, 1343, 1362, 1378, 1401, 1405, 1408, 1424, 1470, 1481, 1481, 1484, 1494, 1500, 1509, 1517, 1557, 1649, 1742, 2956, 3017, 3020, 3040, 3055, 3080, 3081, 3115, 3127, 3135, 3141, 3144, 3212, 3478, 3491, 3572, 3653
Zero-point energy: 729 kJ/mol
Entropy at 298.15 K (vibrations below 60 cm^-1 counted as 60): 625.1 J/(mol K)
Rotational constants (GHz): 0.621, 0.162, 0.158

35
C10H17ClN3O2PS
C 4.7006 0.6034 -1.0051
C 3.4070 1.2431 -1.4503
O 3.3580 2.4101 -1.8028
N 2.3195 0.4327 -1.4274
C 1.0040 0.8627 -1.8502
C 0.0744 1.1741 -0.6734
C 0.4706 2.4744 0.0149
C 0.0759 0.0156 0.3306
O 0.1850 -1.2172 -0.3663
P -1.3906 0.1232 1.4678
C -1.0751 -1.3541 2.5414
N -0.8372 -2.6015 1.8033
C -2.6979 -0.5652 0.4090
S -2.5760 -1.3336 -1.1226
N -4.1929 -1.5417 -1.3457
C -4.8488 -1.0797 -0.3041
C -4.0409 -0.5162 0.7117
Cl -4.6884 0.1425 2.1615
H 5.1105 1.1874 -0.1845
H 5.4084 0.6477 -1.8296
H 4.5818 -0.4311 -0.6894
H 2.4154 -0.5197 -1.1251
H 0.5694 0.0802 -2.4674
H 1.1355 1.7596 -2.4524
H -0.9319 1.2781 -1.0930
H -0.1553 2.6732 0.8845
H 1.5107 2.4308 0.3390
H 0.3793 3.3119 -0.6740
H 0.9447 0.1490 0.9924
H 0.0313 -1.9227 0.2919
H -0.1787 -1.1115 3.1151
H -1.9065 -1.4142 3.2497
H -0.5319 -3.3311 2.4349
H -1.7029 -2.9204 1.3837
H -5.9268 -1.1396 -0.2681